Computed forces (±0.009 eV/Å), one bond to hydrogen stretched or pressed. Atoms in the order of the SMILES, hydrogens last

molecule                          bond     relaxed length (Å)  length (Å)  force on H, away from its neighbour (eV/Å)  energy above the relaxed shape (eV)
Nc1ccc(CC(=O)/C=C(\O)c2ccco2)cc1  C13–H27  1.08                1.40        -5.05                                       1.09
N#Cc1ccc(C[C@H](CO)c2ccco2)cc1    C4–H18   1.07                1.29        -4.22                                       0.56